## Computed geometry (isolated molecules, Å, at the energy minimum)

35
C12H20BrNSi
H 2.173 -2.180 0.893
C 0.752 -1.278 -3.628
Si -1.010 1.582 1.911
C -0.615 -0.104 1.153
C -0.240 -1.948 -2.911
C -0.099 -2.165 -1.546
H -1.127 -2.297 -3.425
Br -1.936 -1.406 1.833
C 1.150 -1.899 0.636
H 1.451 -0.870 -5.487
C 0.215 2.797 1.189
H 1.482 0.173 1.094
H -0.882 -2.684 -1.007
C 1.884 -0.834 -2.943
C -0.820 1.499 3.764
H 0.191 1.204 4.048
H 2.904 -0.704 -1.071
H -2.863 2.068 0.349
H -0.009 -1.654 -5.470
H -3.478 1.395 1.858
H -1.516 0.780 4.195
C -2.741 2.075 1.433
H -2.964 3.083 1.786
H 0.942 -0.778 2.473
H 2.665 -0.314 -3.484
H 1.237 2.577 1.502
H -0.018 3.812 1.515
C 2.013 -1.055 -1.579
N 0.587 -1.001 -4.989
H -1.020 2.474 4.211
H -0.817 -0.082 0.080
C 0.792 -0.620 1.403
H 0.189 2.785 0.098
C 1.027 -1.723 -0.853
H 0.500 -2.709 0.967
SMILES: C[Si](C)(C)[C@H](Br)CCc1ccc(N)cc1